**Enthalpies of isomers (calculated, gas phase, 298.15 K)**

C7H5ClN4O2S2 (±0.3 kcal/mol)

isomer	ΔH relative to the lowest isomer listed (kcal/mol)
CC(=O)/C(=N/OC#N)c1nsnc1SCCl	0.3
CC(=O)/C(=N\OC#N)c1nsnc1SCCl	0.0

C9H9NO (±0.5 kcal/mol)

isomer	ΔH relative to the lowest isomer listed (kcal/mol)
N#CCc1ccc(C2CC2)o1	43.8
COc1ccc2cc[nH]c2c1	13.2
Cc1ccc2c(O)c[nH]c2c1	5.4
Cc1c[nH]c2cc(O)ccc12	0.0

C10H7FN2O (±0.6 kcal/mol)

isomer	ΔH relative to the lowest isomer listed (kcal/mol)
N#C[C@@H]1NC(=O)[C@H]1c1ccc(F)cc1	8.5
O=Cc1cc(-c2ccc(F)cc2)n[nH]1	4.7
N#Cc1ccc([C@@H]2C(=O)N[C@H]2F)cc1	0.0